# Computed bond strengths (gas phase, 298.15 K, some bonds left out, machine-learned potential, ±0.019 eV)

## C=CC(O)[Si](C)(C)C

bond  radicals formed                              bond dissociation enthalpy (eV)
C-C   vinyl radical, [CH]=C + C[Si](C)(C)[CH]O     4.048
C-O   C=C[CH][Si](C)(C)C + hydroxyl radical, [OH]  3.337
C-Si  C=C[CH]O + C[Si](C)C                         2.978
C-Si  C=CC(O)[Si](C)C + methyl radical, [CH3]      4.043
C-H   [CH]=CC(O)[Si](C)(C)C + hydrogen atom, [H]   4.840
C-H   C=[C]C(O)[Si](C)(C)C + hydrogen atom, [H]    4.689
C-H   C=C[C](O)[Si](C)(C)C + hydrogen atom, [H]    3.341
O-H   C=CC([O])[Si](C)(C)C + hydrogen atom, [H]    4.068
C-H   [CH2][Si](C)(C)C(O)C=C + hydrogen atom, [H]  4.382

## C=CP

bond  radicals formed                bond dissociation enthalpy (eV)
C-P   vinyl radical, [CH]=C + [PH2]  3.502
C-H   [CH]=CP + hydrogen atom, [H]   4.725
C-H   C=[C]P + hydrogen atom, [H]    4.553
P-H   C=C[PH] + hydrogen atom, [H]   3.300

## NNC1(O)OC1Cl

bond  radicals formed                        bond dissociation enthalpy (eV)
N-N   amino radical, [NH2] + [NH]C1(O)OC1Cl  2.899
C-N   [NH]N + O[C]1OC1Cl                     3.548
C-O   NN[C]1OC1Cl + hydroxyl radical, [OH]   4.660
C-Cl  NNC1(O)[CH]O1 + chlorine atom, [Cl]    3.764
N-H   [NH]NC1(O)OC1Cl + hydrogen atom, [H]   3.630
N-H   N[N]C1(O)OC1Cl + hydrogen atom, [H]    3.527